**Isomers of C7H15P (calculated, isolated molecules, 298.15 K, from a machine-learned potential, ±0.18 kcal/mol)**

isomer	enthalpy above the lowest of these (kcal/mol)
CC[C@@H]1C[C@H]1P(C)C	0.0
CC[C@@H]1C[C@@H]1P(C)C	1.3